Geometry, computed (gas phase, Å, at the energy minimum)

C[S@@](=O)[C@H]1C(=O)NC(=O)[C@@H]1F, C5H6FNO3S:

Rotational constants (GHz): 1.459, 0.788, 0.616

17
C5H6FNO3S
C -2.39 1.05 0.06
H -3.18 1.42 -0.57
H -2.18 1.75 0.87
O 3.06 -1.50 -0.90
O -1.13 -1.78 0.89
C 1.61 0.32 -0.11
O -0.43 2.31 -1.18
H -2.63 0.05 0.44
C -0.12 -1.26 0.47
H -0.01 0.76 1.26
H 1.00 -2.94 -0.11
F 2.40 0.75 0.94
H 1.77 0.98 -0.95
S -0.92 0.94 -0.97
C 0.16 0.22 0.34
C 2.02 -1.13 -0.43
N 0.97 -1.94 -0.04

C[S@@](=O)[C@@H]1C(=O)NC(=O)[C@@H]1N, C5H8N2O3S:

Rotational constants (GHz): 1.424, 0.968, 0.716

19
C5H8N2O3S
O 2.05 2.30 -0.22
H 0.04 2.22 -2.42
O -1.29 1.06 1.05
H 1.18 0.30 -2.09
C -1.84 -1.51 1.30
H -2.81 -1.34 1.77
H 2.50 0.26 1.40
C 0.57 0.65 -1.26
C -0.00 -0.60 -0.56
H -0.20 -1.45 -1.21
H -1.05 -1.55 2.03
C 1.02 -0.93 0.51
S -1.61 -0.12 0.20
N -0.41 1.58 -1.77
C 1.55 1.21 -0.23
N 1.82 0.18 0.67
O 1.12 -1.96 1.13
H -0.78 2.13 -1.01
H -1.87 -2.43 0.71

C[S@@](=O)[C@@H]1C(=O)NC(=O)[C@@H]1[SiH3], C5H9NO3SSi:

Rotational constants (GHz): 0.983, 0.979, 0.587

20
C5H9NO3SSi
C 1.74 0.19 -0.93
C 0.04 -2.13 -0.38
Si -1.92 0.82 0.96
O 0.98 1.16 2.31
H -2.08 -0.55 1.46
H -0.09 -1.72 0.62
H -0.54 -3.04 -0.48
H 0.16 1.16 -2.01
H 2.90 0.21 0.83
O -2.02 -0.74 -1.24
H 1.09 -2.34 -0.59
H -0.25 2.23 0.02
N 2.01 0.41 0.41
O 2.52 -0.24 -1.75
C 0.94 0.93 1.13
H -1.88 1.72 2.13
C -0.21 1.15 0.17
S -0.61 -1.02 -1.62
C 0.28 0.52 -1.14
H -3.01 1.27 0.08

C[S@@](=O)[C@H]1C(=O)NC(=O)[C@@H]1[SiH3], C5H9NO3SSi:

Rotational constants (GHz): 1.127, 0.680, 0.541

20
C5H9NO3SSi
C -0.48 0.04 1.11
O -2.12 1.20 -1.19
O 0.70 0.84 3.10
H -0.69 -0.21 -3.07
C 1.56 0.16 -0.19
N 1.81 0.52 1.11
H -2.15 -2.11 0.87
C 0.69 0.53 1.94
H -1.32 0.74 1.21
H -0.47 1.47 -3.63
C -0.16 0.73 -2.90
H -0.17 -0.96 -0.86
S -0.65 1.35 -1.29
H 0.92 0.60 -2.91
H -1.58 -1.48 3.15
O 2.38 0.07 -1.07
H 2.73 0.76 1.44
C 0.06 -0.04 -0.32
Si -1.09 -1.63 1.77
H 0.06 -2.57 1.72

C[S@@](=O)[C@@H]1C(=O)NC(=O)[C@@H]1c1ccc(C#N)cc1, C12H10N2O3S:

Rotational constants (GHz): 0.794, 0.242, 0.215

28
C12H10N2O3S
S 0.16 -0.40 1.83
C 0.77 -1.40 3.19
O 0.49 1.01 2.12
C -0.32 0.16 -1.09
H 0.14 -1.14 4.03
N 3.03 0.68 0.28
C -0.91 1.36 -0.70
C -2.25 1.59 -0.97
H -0.62 -1.72 -2.08
C -4.39 0.87 -1.92
N -5.52 1.05 -2.14
C -2.42 -0.57 -2.04
C 1.38 -0.93 0.56
H 1.52 -0.78 -1.57
C -1.08 -0.79 -1.77
O 3.48 -0.98 1.80
H -3.01 -1.31 -2.57
O 2.06 2.03 -1.32
C -3.01 0.63 -1.64
C 2.76 -0.47 0.98
H -0.34 2.10 -0.17
C 1.11 -0.17 -0.76
H 0.65 -2.45 2.94
H 1.32 -2.02 0.47
C 2.07 1.02 -0.66
H -2.72 2.52 -0.67
H 1.81 -1.16 3.39
H 3.82 1.26 0.48

C[S@@](=O)[C@@H]1C(=O)NC(=O)[C@H]1c1ccc(C#N)cc1, C12H10N2O3S:

Rotational constants (GHz): 0.731, 0.226, 0.196

28
C12H10N2O3S
O -3.10 2.14 -0.56
H -1.63 -0.42 -3.05
N -0.96 2.21 -1.41
C 0.85 -0.15 0.42
C -0.10 0.13 -0.72
C 1.70 0.81 0.95
H -1.68 0.17 0.81
C 3.35 -1.09 3.68
C 1.65 -1.75 2.04
C 2.52 0.51 2.03
H -3.17 -1.28 -3.22
O 1.20 1.75 -2.02
C 2.50 -0.77 2.57
C -2.65 -0.50 -2.67
H -3.19 0.44 -2.76
O -1.80 -2.27 -0.93
C -1.56 0.27 -0.27
H 1.74 1.80 0.52
C 0.18 1.43 -1.46
C 0.83 -1.44 0.97
H -0.01 -0.69 -1.44
H 3.18 1.25 2.44
N 4.04 -1.35 4.58
C -2.02 1.64 -0.72
H 1.64 -2.74 2.47
H -1.02 3.12 -1.84
H 0.17 -2.18 0.55
S -2.64 -1.05 -0.96